Molecules in contact (calculated, gas phase, best geometry found, against the relaxed molecules far apart, ±0.1 kcal/mol):

| pair | interaction energy (kcal/mol) |
| --- | --- |
| CC(C)(C)CBr with hydrogen cyanide, C#N | -3.8 |

20
CC(C)(C)CBr and C#N, interaction energy -3.8 kcal/mol
C -1.1780 -0.6326 -0.2583
C 0.3247 -0.5855 -0.0027
C 0.7383 -1.7086 0.9415
C 1.0684 -0.7345 -1.3336
C 0.7462 0.7720 0.5441
Br -0.0801 1.2397 2.2571
H -1.4439 -1.5795 -0.7286
H -1.4865 0.1760 -0.9220
H -1.7374 -0.5477 0.6726
H 1.8140 -1.6900 1.1235
H 0.2285 -1.6237 1.9003
H 0.4857 -2.6751 0.5050
H 2.1487 -0.6915 -1.1888
H 0.7820 0.0520 -2.0324
H 0.8276 -1.6958 -1.7877
H 1.8143 0.8074 0.7409
H 0.4656 1.5759 -0.1310
C -1.8545 3.1894 -0.0740
N -1.5571 3.1368 -1.1873
H -2.1065 3.2153 0.9615